Enthalpies of homolysis (computed, gas phase, 298.15 K, ±3 kJ/mol)

CS(=O)(=O)c1c[nH]c2cc(S)ccc12

bond: radicals formed, enthalpy of homolysis (kJ/mol)
C-S: [CH3] + O=[S](=O)c1c[nH]c2cc(S)ccc12, 302.9
C-S: C[S](=O)=O + Sc1ccc2[c]c[nH]c2c1, 385.0
C-S: CS(=O)(=O)c1c[nH]c2c[c]ccc12 + [SH], 367.3
C-H: [CH2]S(=O)(=O)c1c[nH]c2cc(S)ccc12 + [H], 435.0
C-H: CS(=O)(=O)c1[c][nH]c2cc(S)ccc12 + [H], 508.7
N-H: CS(=O)(=O)C1=C[N]c2cc(S)ccc21 + [H], 392.1
C-H: CS(=O)(=O)c1c[nH]c2[c]c(S)ccc12 + [H], 477.5
S-H: CS(=O)(=O)c1c[nH]c2cc([S])ccc12 + [H], 330.8
C-H: CS(=O)(=O)c1c[nH]c2cc(S)[c]cc12 + [H], 474.3
C-H: CS(=O)(=O)c1c[nH]c2cc(S)c[c]c12 + [H], 479.0

CS(=O)(=O)c1c[nH]c2cc([N+](=O)[O-])ccc12

C-S: [CH3] + O=[N+]([O-])c1ccc2c([S](=O)=O)c[nH]c2c1, 304.7
C-S: C[S](=O)=O + O=[N+]([O-])c1ccc2[c]c[nH]c2c1, 380.6
C-H: [CH2]S(=O)(=O)c1c[nH]c2cc([N+](=O)[O-])ccc12 + [H], 435.4
C-H: CS(=O)(=O)c1[c][nH]c2cc([N+](=O)[O-])ccc12 + [H], 509.4
N-H: CS(=O)(=O)C1=C[N]c2cc([N+](=O)[O-])ccc21 + [H], 414.4
C-H: CS(=O)(=O)c1c[nH]c2[c]c([N+](=O)[O-])ccc12 + [H], 487.9
C-H: CS(=O)(=O)c1c[nH]c2cc([N+](=O)[O-])[c]cc12 + [H], 485.0
C-H: CS(=O)(=O)c1c[nH]c2cc([N+](=O)[O-])c[c]c12 + [H], 482.3
C-N: CS(=O)(=O)c1c[nH]c2c[c]ccc12 + O=[N+][O-], 309.8